# Calculated bond strengths (gas phase, 298.15 K, ±0.4 kcal/mol)

## CP(C)C(=O)C(=O)F

bond: radicals formed | bond dissociation enthalpy (kcal/mol)
C-P: C[P]C + O=[C]C(=O)F | 66.9
C-C: CP(C)[C]=O + O=[C]F | 74.0
C-P: methyl radical, [CH3] + C[P]C(=O)C(=O)F | 74.6
C-H: [CH2]P(C)C(=O)C(=O)F + hydrogen atom, [H] | 97.6
C-F: CP(C)C(=O)[C]=O + fluorine atom, [F] | 114.5

## CP(C)C(=O)C=O

C-P: C[P]C + O=[C]C=O | 63.7
C-C: CP(C)[C]=O + formyl radical, [CH]=O | 65.5
C-P: methyl radical, [CH3] + C[P]C(=O)C=O | 75.9
C-H: CP(C)C(=O)[C]=O + hydrogen atom, [H] | 86.8
C-H: [CH2]P(C)C(=O)C=O + hydrogen atom, [H] | 97.3